Molecules relaxed and distorted, computed positions (bohr). Atoms in the order of the SMILES, hydrogens last

O=P(O)(O)O[C@@H](S)CO:

0.0075 hartree higher:
atom,x (bohr),y (bohr),z (bohr)
O1,-0.395,-0.222,-4.035
P2,0.984,1.587,-2.465
O3,3.485,2.693,-3.608
O4,-0.366,4.125,-1.764
O5,1.846,0.380,0.154
C6,0.544,-1.809,1.056
S7,2.492,-3.498,3.257
C8,-1.969,-1.052,2.223
O9,-3.458,0.367,0.424
H10,4.231,1.549,-4.805
H11,-1.841,3.729,-0.753
H12,0.240,-3.101,-0.521
H13,2.421,-1.727,5.063
H14,-1.636,0.115,3.884
H15,-2.975,-2.755,2.798
H16,-3.614,-0.455,-1.032

Relaxed:
atom,x (bohr),y (bohr),z (bohr)
O1,-0.395,-0.222,-4.035
P2,0.984,1.587,-2.465
O3,3.485,2.693,-3.608
O4,-0.366,4.125,-1.764
O5,1.846,0.380,0.154
C6,0.544,-1.809,1.056
S7,2.492,-3.498,3.257
C8,-1.969,-1.052,2.223
O9,-3.444,0.439,0.550
H10,4.231,1.549,-4.805
H11,-1.841,3.729,-0.753
H12,0.240,-3.101,-0.521
H13,2.421,-1.727,5.063
H14,-1.636,0.115,3.884
H15,-2.975,-2.755,2.798
H16,-3.614,-0.455,-1.032

OC[C@@H](COC(F)(F)F)c1ccc(F)cc1:

Relaxed:
atom,x (bohr),y (bohr),z (bohr)
O1,3.223,3.308,-1.378
C2,0.559,3.638,-1.326
C3,-0.890,1.174,-0.858
C4,0.047,-0.926,-2.567
O5,-0.035,0.015,-5.129
C6,0.730,-1.618,-6.898
F7,0.483,-0.534,-9.134
F8,-0.615,-3.755,-6.899
F9,3.155,-2.288,-6.611
C10,-0.806,0.257,1.844
C11,1.458,0.154,3.203
C12,1.503,-0.732,5.674
C13,-0.735,-1.525,6.766
F14,-0.696,-2.388,9.153
C15,-3.008,-1.457,5.485
C16,-3.019,-0.560,3.015
H17,3.697,2.862,-3.070
H18,-0.090,4.478,-3.092
H19,0.156,4.955,0.203
H20,-2.864,1.549,-1.341
H21,1.986,-1.433,-2.096
H22,-1.155,-2.588,-2.414
H23,3.187,0.794,2.326
H24,3.236,-0.813,6.748
H25,-4.717,-2.084,6.408
H26,-4.788,-0.487,1.991

0.0186 hartree higher:
atom,x (bohr),y (bohr),z (bohr)
O1,3.220,3.261,-1.360
C2,0.534,3.617,-1.293
C3,-0.875,1.221,-0.928
C4,0.035,-0.896,-2.561
O5,-0.056,0.026,-5.204
C6,0.705,-1.605,-6.902
F7,0.450,-0.545,-9.167
F8,-0.713,-3.741,-6.863
F9,3.055,-2.276,-6.594
C10,-0.782,0.274,1.835
C11,1.445,0.099,3.214
C12,1.530,-0.656,5.634
C13,-0.678,-1.452,6.694
F14,-0.720,-2.417,9.179
C15,-3.018,-1.520,5.547
C16,-3.025,-0.620,2.992
H17,3.737,2.835,-3.069
H18,-0.101,4.547,-3.024
H19,0.137,4.901,0.180
H20,-2.824,1.563,-1.294
H21,2.036,-1.423,-2.110
H22,-1.188,-2.515,-2.435
H23,3.215,0.814,2.361
H24,3.215,-0.731,6.771
H25,-4.728,-2.048,6.417
H26,-4.778,-0.564,1.968